# Geometry (computed, gas phase, Å, at the energy minimum)

45
C12H24BNO5S2
H 1.992 -0.670 -0.006
H -2.836 1.617 0.956
O 1.510 1.227 -2.468
C 3.546 0.151 -1.819
C -0.708 2.017 1.157
C -0.268 -2.027 1.632
H 2.759 -2.697 2.588
H -2.047 2.018 -0.564
H -2.357 3.285 0.625
O -2.887 -0.288 -1.221
H -0.344 0.730 -1.111
B -2.210 -1.361 -0.729
H 0.044 3.948 0.568
S -1.315 -0.598 1.959
H 1.973 -3.324 1.116
C 2.090 0.512 -1.666
C -0.226 0.556 1.060
C -0.615 -1.332 -0.665
H -0.714 -2.888 2.138
H -3.829 -0.465 -1.276
H 0.156 2.225 3.142
C -2.066 2.241 0.501
H -0.375 -1.325 -4.422
C 0.341 2.902 0.476
C 1.812 -2.965 2.132
C -0.790 2.416 2.632
H -2.274 -3.206 -0.193
H 3.613 -0.711 -2.483
H -0.257 0.069 -3.338
H 1.337 -3.753 2.722
H -1.011 3.480 2.712
O -0.183 -2.356 0.259
H 4.069 0.983 -2.279
H -1.573 1.869 3.157
H -1.778 -0.875 -3.436
H 4.014 -0.104 -0.870
N 1.480 -0.014 -0.573
C -0.693 -0.918 -3.465
S -0.040 -2.073 -2.239
O -2.885 -2.505 -0.436
H 0.719 0.507 1.600
O 1.010 -1.789 2.139
C 0.049 0.029 -0.376
H 0.451 2.676 -0.584
H 1.316 2.784 0.952

Structure: CO[C@@H]1O[C@@](SC)(B(O)O)[C@H](NC(C)=O)[C@@H](C(C)(C)C)S1

45
C12H24BNO5S2
H -1.984 -2.908 3.141
O -3.686 -1.034 -0.990
C -0.068 -0.433 0.266
H -1.974 -3.192 1.394
C -2.223 3.716 0.050
H 3.834 0.531 -1.249
O -1.818 -2.458 -1.086
C 1.918 0.059 -3.054
H 2.252 -1.826 -0.181
C -1.594 -2.556 2.189
H 2.866 0.576 0.224
C 1.827 -0.170 -1.544
S -2.208 -0.862 2.040
H 2.637 0.258 3.838
H -2.240 0.982 -1.753
C 1.248 -0.314 2.337
H 0.233 -1.474 0.361
H 3.145 -1.864 -1.701
B -2.413 -1.327 -0.621
H 1.244 -0.613 -3.589
H -1.186 4.037 -0.040
C 2.180 -1.630 -1.251
O -2.081 0.970 0.304
H 0.944 0.517 4.262
C 1.677 0.596 3.460
O -2.555 2.777 -0.971
H -2.394 3.292 1.037
C -1.602 -0.383 0.378
H -0.508 -2.577 2.218
H 0.358 1.274 1.408
N 0.564 0.292 1.337
H 2.626 1.795 -1.034
H -0.260 -0.434 -1.852
H -2.881 4.564 -0.108
S -0.066 1.860 -1.242
H 1.661 1.083 -3.322
C -1.855 1.601 -0.938
O 1.501 -1.510 2.339
H -2.416 -2.982 -1.625
H 2.934 -0.139 -3.397
C 0.360 0.087 -1.115
H -4.018 -0.251 -0.542
H 1.745 1.637 3.151
H 1.436 -2.306 -1.677
C 2.841 0.741 -0.851

Structure: CO[C@@H]1O[C@@](SC)(B(O)O)[C@H](NC(C)=O)[C@H](C(C)(C)C)S1